Electron affinities of radicals (calculated, gas phase, 298.15 K, machine-learned potential, ±0.02 eV)

radical: anion, electron affinity (eV)
Nc1[nH]ncc1[N]O: Nc1[nH]ncc1[N-]O, 0.726
Nc1[nH]ncc1N[O]: Nc1[nH]ncc1N[O-], 0.907
[NH]c1[nH]ncc1NO: [NH-]c1[nH]ncc1NO, 1.760
[CH2]S(=O)C=CC=C: C=CC=CS([CH2-])=O, 1.881
C=C=C[CH]C=O: C=C=C[CH-]C=O, 1.913
NC1=C(NO)C=N[N]1: Nc1[n-]ncc1NO, 2.426
[S]c1cnc(Cl)cn1: [S-]c1cnc(Cl)cn1, 3.100
COC(O)([S])C[N+](=O)[O-]: COC(O)([S-])C[N+](=O)[O-], 3.144